## Enthalpies of homolysis of O=C(O)c1nnn[nH]1 (computed, isolated molecules, 298.15 K, ±0.5 kcal/mol)

bond: radicals formed; enthalpy of homolysis (kcal/mol)
C-O: O=[C]c1nnn[nH]1 + hydroxyl radical ([OH]); 112.2
C-C: O=[C]O + [c]1nnn[nH]1; 111.2
O-H: [O]C(=O)c1nnn[nH]1 + hydrogen atom ([H]); 114.2
N-H: O=C(O)C1=NN=N[N]1 + hydrogen atom ([H]); 116.2